Electron affinities of radicals, computed (gas phase, 298.15 K, from a machine-learned potential, ±0.5 kcal/mol):

| radical | anion | electron affinity (kcal/mol) |
| --- | --- | --- |
| C=C(C=Cc1ccc(C)cc1)C[O] | C=C(C=Cc1ccc(C)cc1)C[O-] | 48.9 |
| [O]CCOC(=O)c1cccc(C2CC2)c1 | O=C(OCC[O-])c1cccc(C2CC2)c1 | 50.1 |
| CP(C)C(=O)[CH]C(=O)CC(=O)O | CP(C)C(=O)[CH-]C(=O)CC(=O)O | 74.5 |
| CP(C)C(=O)CC(=O)[CH]C(=O)O | CP(C)C(=O)CC(=O)[CH-]C(=O)O | 83.3 |
| CP(C)C(=O)CC(=O)CC([O])=O | CP(C)C(=O)CC(=O)CC(=O)[O-] | 96.6 |